Geometry of O=C(O)c1nc(Br)cc(-c2ccccc2)n1, C11H7BrN2O2 (computed, isolated molecules, Å, at the energy minimum)

23
O=C(O)c1nc(Br)cc(-c2ccccc2)n1
H 3.38 3.05 1.39
Br 3.68 1.34 -2.42
H -0.08 -1.88 -1.96
N 2.58 1.82 0.05
C 1.83 2.46 2.26
O 2.94 3.20 2.24
C 1.64 1.65 0.99
C 1.32 0.29 -1.26
C -1.81 -0.53 0.63
C -2.02 -2.51 -1.32
C -3.05 -2.32 -0.41
H -2.09 -3.28 -2.07
H -3.74 -1.19 1.28
C -0.78 -0.71 -0.29
C 2.40 1.13 -1.06
N 0.58 0.87 0.92
H -3.93 -2.95 -0.45
O 1.07 2.44 3.18
H 1.20 -0.23 -2.20
C -2.94 -1.34 0.57
H -1.71 0.23 1.39
C -0.89 -1.71 -1.26
C 0.41 0.17 -0.21

Rotational constants (GHz): 0.509, 0.254, 0.170